**Conformers, calculated (gas phase, atoms numbered as in the SMILES, hydrogens last, ±0.1 kcal/mol)**

**CO[C@@H](NO)OC(=O)[C@@H]1OC[C@H](C#N)[C@@H](Br)[C@H]1[N+](=O)[O-]**

conformer,shape,relative energy (kcal/mol)
1,C1-O2-C3-N4 87°; O2-C3-N4-O5 178°; C3-N4-O5-H26 125°; O2-C3-O6-C7 80°; C3-O6-C7-O8 7°; C7 on C9 axial; C13 on C12 equatorial; Br16 on C15 equatorial; N18 on C17 axial,0.00
2,C1-O2-C3-N4 173°; O2-C3-N4-O5 73°; C3-N4-O5-H26 -110°; O2-C3-O6-C7 179°; C3-O6-C7-O8 -8°,3.45
3,C1-O2-C3-N4 171°; O2-C3-N4-O5 170°; C3-N4-O5-H26 120°; O2-C3-O6-C7 140°; C3-O6-C7-O8 -12°,3.99
4,C1-O2-C3-N4 72°; O2-C3-N4-O5 74°; C3-N4-O5-H26 -114°; O2-C3-O6-C7 177°; C3-O6-C7-O8 -9°,4.74

**CO[C@@H](NO)Sc1nnns1**

conformer,shape,relative energy (kcal/mol)
1,C1-O2-C3-N4 156°; O2-C3-N4-O5 68°; C3-N4-O5-H17 -106°; O2-C3-S6-C7 166°; C3-S6-C7-N8 10°,0.00
2,C1-O2-C3-N4 73°; O2-C3-N4-O5 70°; C3-N4-O5-H17 -110°; O2-C3-S6-C7 174°; C3-S6-C7-N8 2°; hydrogen bond N4-H···N8 2.25 Å,0.01
3,C1-O2-C3-N4 167°; O2-C3-N4-O5 -74°; C3-N4-O5-H17 106°; O2-C3-S6-C7 -53°; C3-S6-C7-N8 162°,0.84
4,C1-O2-C3-N4 159°; O2-C3-N4-O5 -61°; C3-N4-O5-H17 53°; O2-C3-S6-C7 172°; C3-S6-C7-N8 -158°,1.58
5,C1-O2-C3-N4 -49°; O2-C3-N4-O5 84°; C3-N4-O5-H17 -131°; O2-C3-S6-C7 171°; C3-S6-C7-N8 1°; hydrogen bond N4-H···N8 2.18 Å,1.72

**CO[C@@H](N[Si](C)(C)C)c1cncnc1N(C)c1ncncn1**

conformer,shape,relative energy (kcal/mol)
1,C1-O2-C3-N4 161°; O2-C3-N4-Si5 -78°; C3-N4-Si5-C6 75°; O2-C3-C9-C10 -23°; N13-C14-N15-C16 -50°,0.00
2,C1-O2-C3-N4 161°; O2-C3-N4-Si5 -76°; C3-N4-Si5-C6 80°; O2-C3-C9-C10 -22°; N13-C14-N15-C16 -55°,0.11
3,C1-O2-C3-N4 165°; O2-C3-N4-Si5 -56°; C3-N4-Si5-C6 -35°; O2-C3-C9-C10 -55°; N13-C14-N15-C16 41°,1.19
4,C1-O2-C3-N4 -61°; O2-C3-N4-Si5 -66°; C3-N4-Si5-C6 -43°; O2-C3-C9-C10 -151°; N13-C14-N15-C16 41°,1.60
5,C1-O2-C3-N4 -42°; O2-C3-N4-Si5 -87°; C3-N4-Si5-C6 64°; O2-C3-C9-C10 -1°; N13-C14-N15-C16 73°,2.35

**CO[C@@](O)([C@@](N)(OC(F)(F)F)n1nnc(N)n1)[Si](C)(C)C**

conformer,shape,relative energy (kcal/mol)
1,C1-O2-C3-O4 2°; O2-C3-O4-H25 78°; O2-C3-C5-N6 60°; C3-C5-N6-H26 -45°; C3-C5-O7-C8 174°; hydrogen bond O4-H···N17 1.90 Å,0.00
2,C1-O2-C3-O4 47°; O2-C3-O4-H25 58°; O2-C3-C5-N6 62°; C3-C5-N6-H26 -55°; C3-C5-O7-C8 62°; hydrogen bond O4-H···N17 1.91 Å,3.32
3,C1-O2-C3-O4 -50°; O2-C3-O4-H25 -67°; O2-C3-C5-N6 -177°; C3-C5-N6-H26 27°; C3-C5-O7-C8 -164°; hydrogen bond N6-H···N13 2.15 Å,3.34
4,C1-O2-C3-O4 -23°; O2-C3-O4-H25 -85°; O2-C3-C5-N6 60°; C3-C5-N6-H26 -45°; C3-C5-O7-C8 -162°,3.74
5,C1-O2-C3-O4 -56°; O2-C3-O4-H25 -66°; O2-C3-C5-N6 -78°; C3-C5-N6-H26 -36°; C3-C5-O7-C8 -161°; hydrogen bond N6-H···O4 2.05 Å,4.30

**CO[C@@](O)(C(N)=O)c1nc2ncccc2o1**

conformer,shape,relative energy (kcal/mol)
1,C1-O2-C3-O4 59°; O2-C3-O4-H20 100°; O2-C3-C5-N6 67°; C3-C5-N6-H21 6°; O2-C3-C8-N9 -53°; hydrogen bond O4-H···O7 1.92 Å; hydrogen bond N6-H···N9 2.26 Å,0.00
2,C1-O2-C3-O4 -59°; O2-C3-O4-H20 110°; O2-C3-C5-N6 66°; C3-C5-N6-H21 178°; O2-C3-C8-N9 -81°; hydrogen bond O4-H···O7 1.90 Å; hydrogen bond N6-H···N9 2.11 Å,0.21
3,C1-O2-C3-O4 59°; O2-C3-O4-H20 -126°; O2-C3-C5-N6 -26°; C3-C5-N6-H21 -178°; O2-C3-C8-N9 122°; hydrogen bond O4-H···N9 2.09 Å,2.14
4,C1-O2-C3-O4 -64°; O2-C3-O4-H20 -95°; O2-C3-C5-N6 -142°; C3-C5-N6-H21 7°; O2-C3-C8-N9 117°; hydrogen bond O4-H···N9 2.11 Å,2.73

**CO[C@@](O)(C=O)[P@@](CC(F)(F)F)n1ncnn1**

conformer,shape,relative energy (kcal/mol)
1,C1-O2-C3-O4 55°; O2-C3-O4-H21 109°; O2-C3-C5-O6 -131°; O2-C3-P7-C8 -158°; C3-P7-C8-C9 -170°; hydrogen bond O4-H···O6 2.02 Å,0.00
2,C1-O2-C3-O4 55°; O2-C3-O4-H21 109°; O2-C3-C5-O6 -131°; O2-C3-P7-C8 -157°; C3-P7-C8-C9 -169°; hydrogen bond O4-H···O6 2.02 Å,0.18
3,C1-O2-C3-O4 -56°; O2-C3-O4-H21 129°; O2-C3-C5-O6 -131°; O2-C3-P7-C8 80°; C3-P7-C8-C9 -171°; hydrogen bond O4-H···O6 2.02 Å,1.55
4,C1-O2-C3-O4 -59°; O2-C3-O4-H21 -73°; O2-C3-C5-O6 36°; O2-C3-P7-C8 -43°; C3-P7-C8-C9 -164°; hydrogen bond O4-H···N14 2.02 Å,3.22
5,C1-O2-C3-O4 -52°; O2-C3-O4-H21 -164°; O2-C3-C5-O6 107°; O2-C3-P7-C8 76°; C3-P7-C8-C9 -178°; hydrogen bond O4-H···N17 1.93 Å,3.71